**Enthalpies of isomers (computed, isolated molecules, 298.15 K)**

C18H29N3O2S (±0.015 eV):

{"isomer": "NC[C@@H]1C[C@@H](S(=O)(=O)Nc2ccccc2)CCN[C@@H]2CCCC[C@H]12", "enthalpy_above_the_lowest_of_these_ev": 0.000}
{"isomer": "NC[C@@H]1C[C@@H](S(=O)(=O)Nc2ccccc2)CCN[C@H]2CCCC[C@H]12", "enthalpy_above_the_lowest_of_these_ev": 0.176}
{"isomer": "NC[C@@H]1C[C@@H](S(=O)(=O)Nc2ccccc2)CCN[C@@H]2CCCC[C@@H]12", "enthalpy_above_the_lowest_of_these_ev": 0.255}
{"isomer": "NC[C@@H]1C[C@@H](S(=O)(=O)Nc2ccccc2)CCN[C@H]2CCCC[C@@H]12", "enthalpy_above_the_lowest_of_these_ev": 0.398}

C9H10N2O2S (±0.01 eV):

{"isomer": "CC(=O)c1scc2c1N(/C=N/O)CC2", "enthalpy_above_the_lowest_of_these_ev": 0.000}
{"isomer": "CC(=O)c1scc2c1N(/C=N\\O)CC2", "enthalpy_above_the_lowest_of_these_ev": 0.136}

C12H16N4 (±0.011 eV):

{"isomer": "C(=N\\C1CC1)/[C@@H]1CCc2ncncc2NC1", "enthalpy_above_the_lowest_of_these_ev": 0.000}
{"isomer": "C(=N/C1CC1)/[C@@H]1CCc2ncncc2NC1", "enthalpy_above_the_lowest_of_these_ev": 0.166}

C11H15N3 (±0.03 eV):

{"isomer": "CC(C)(C)c1ccc2nc(N)[nH]c2c1", "enthalpy_above_the_lowest_of_these_ev": 0.000}
{"isomer": "CC(C)(C)c1nc2ccc(N)cc2[nH]1", "enthalpy_above_the_lowest_of_these_ev": 0.022}
{"isomer": "CC(C)c1ccc2nc(CN)[nH]c2c1", "enthalpy_above_the_lowest_of_these_ev": 0.243}
{"isomer": "CC(C)c1nc2ccc(CN)cc2[nH]1", "enthalpy_above_the_lowest_of_these_ev": 0.295}
{"isomer": "CCc1ccc2nc(N(C)C)[nH]c2c1", "enthalpy_above_the_lowest_of_these_ev": 0.592}
{"isomer": "CCc1nc2ccc(N(C)C)cc2[nH]1", "enthalpy_above_the_lowest_of_these_ev": 0.771}